Relaxed molecules, calculated positions (Å). Atoms in the order of the SMILES, hydrogens last

{"atoms": ["C", "C", "C", "C", "C", "Si", "O", "C", "C", "C", "C", "C", "C", "C", "H", "H", "H", "H", "H", "H", "H", "H", "H", "H", "H", "H", "H", "H", "H", "H", "H", "H"],
 "positions": [[4.158, -1.973, 2.059], [2.773, -1.398, 1.955], [2.349, -0.39, 2.818], [1.059, 0.124, 2.735], [0.149, -0.355, 1.788], [-1.571, 0.337, 1.663], [-1.922, 0.754, 0.12], [-1.118, 1.679, -0.604], [-1.358, 1.518, -2.084], [-1.198, 0.119, -2.719], [-2.407, 0.446, -3.624], [-2.809, 1.545, -2.616], [0.584, -1.365, 0.92], [1.873, -1.874, 1.0], [4.516, -2.308, 1.089], [4.859, -1.238, 2.45], [4.167, -2.831, 2.731], [3.037, 0.001, 3.557], [0.762, 0.915, 3.413], [-1.637, 1.503, 2.575], [-2.599, -0.652, 2.027], [-0.059, 1.51, -0.382], [-1.374, 2.696, -0.29], [-0.744, 2.249, -2.615], [-0.248, -0.12, -3.192], [-1.451, -0.653, -1.993], [-3.124, -0.349, -3.819], [-2.085, 0.876, -4.572], [-3.491, 1.156, -1.862], [-3.189, 2.487, -3.005], [-0.088, -1.752, 0.163], [2.188, -2.651, 0.314]]}

SMILES: Cc1ccc([SiH2]OCC2CCC2)cc1

---

{"atoms": ["O", "C", "C", "C", "C", "Cl", "H", "H", "H", "H", "H"],
 "positions": [[1.624, 1.226, 2.524], [0.89, 0.605, 1.87], [0.056, -0.084, 1.127], [-0.463, 0.436, -0.186], [-0.062, -0.432, -1.365], [-0.758, -2.071, -1.22], [-0.239, -1.056, 1.493], [-0.077, 1.441, -0.367], [-1.551, 0.51, -0.155], [-0.435, -0.02, -2.299], [1.016, -0.554, -1.419]]}

SMILES: O=C=CCCCl

---

{"atoms": ["C", "C", "O", "C", "C", "C", "O", "C", "C", "C", "C", "C", "N", "C", "C", "H", "H", "H", "H", "H", "H", "H", "H", "H", "H", "H", "H", "H", "H", "H"],
 "positions": [[2.122, 4.387, 1.509], [1.367, 3.277, 0.829], [1.115, 3.302, -0.356], [0.943, 2.112, 1.699], [0.367, 0.984, 0.868], [1.415, 0.408, -0.064], [2.588, 0.395, 0.243], [0.926, -0.165, -1.377], [-0.158, -1.189, -1.17], [-1.495, -0.914, -1.444], [-2.49, -1.854, -1.209], [-2.168, -3.108, -0.688], [-3.169, -4.037, -0.394], [-0.829, -3.393, -0.411], [0.156, -2.446, -0.65], [2.237, 5.228, 0.832], [3.106, 4.016, 1.799], [1.612, 4.7, 2.419], [1.811, 1.774, 2.265], [0.214, 2.48, 2.426], [0.018, 0.172, 1.51], [-0.49, 1.321, 0.287], [1.785, -0.587, -1.895], [0.542, 0.673, -1.964], [-1.767, 0.051, -1.854], [-3.523, -1.616, -1.429], [-2.856, -4.995, -0.4], [-4.007, -3.927, -0.94], [-0.563, -4.361, -0.005], [1.188, -2.687, -0.43]]}

SMILES: CC(=O)CCC(=O)Cc1ccc(N)cc1

---

{"atoms": ["C", "N", "C", "O", "C", "N", "Si", "H", "H", "H", "H", "H", "H", "H", "H", "H", "H"],
 "positions": [[-0.478, -1.294, 2.313], [0.171, -0.666, 1.185], [-0.344, 0.438, 0.608], [-1.332, 1.026, 1.023], [0.372, 0.909, -0.645], [1.676, 0.262, -0.824], [-0.766, 0.516, -2.106], [-1.297, -1.942, 2.001], [-0.884, -0.521, 2.959], [0.25, -1.881, 2.866], [0.929, -1.111, 0.697], [0.42, 2.0, -0.56], [2.379, 0.711, -0.25], [1.991, 0.33, -1.781], [-1.15, -0.908, -2.054], [-1.956, 1.377, -2.092], [0.017, 0.754, -3.339]]}

SMILES: CNC(=O)[C@@H](N)[SiH3]

---

{"atoms": ["N", "C", "C", "C", "C", "C", "C", "C", "N", "C", "C", "H", "H", "H", "H", "H", "H", "H", "H"],
 "positions": [[2.836, 3.489, -2.054], [2.092, 2.745, -1.568], [1.173, 1.825, -0.966], [1.156, 0.489, -1.366], [0.268, -0.399, -0.778], [-0.618, 0.02, 0.225], [-1.565, -0.882, 0.877], [-1.403, -2.197, 1.109], [-0.328, -2.992, 0.752], [-0.602, 1.374, 0.592], [0.28, 2.268, 0.013], [1.827, 0.157, -2.144], [0.229, -1.418, -1.139], [-2.474, -0.436, 1.257], [-2.197, -2.734, 1.609], [-0.216, -3.819, 1.312], [0.545, -2.511, 0.605], [-1.292, 1.719, 1.35], [0.286, 3.306, 0.312]]}

SMILES: N#Cc1ccc(/C=C\N)cc1

---

{"atoms": ["O", "C", "N", "C", "S", "C", "C", "F", "H", "H", "H", "H", "H", "H"],
 "positions": [[0.29, -2.129, 1.342], [0.231, -1.285, 0.492], [0.783, -1.165, -0.756], [0.275, 0.175, -1.014], [-0.696, 0.413, -2.513], [-0.456, 0.087, 0.351], [-0.101, 1.108, 1.393], [1.279, 1.239, 1.46], [1.451, -1.729, -1.254], [1.05, 0.939, -1.039], [-1.6, -0.537, -2.24], [-1.539, 0.006, 0.254], [-0.454, 0.79, 2.374], [-0.514, 2.086, 1.151]]}

SMILES: O=C1N[C@@H](S)[C@@H]1CF